**Bond dissociation enthalpies of CC(C)c1nc(Cl)co1 (computed, gas phase, 298.15 K, ±2 kJ/mol)**

| bond | radicals formed | bond dissociation enthalpy (kJ/mol) |
| --- | --- | --- |
| C-C | [CH3] + C[CH]c1nc(Cl)co1 | 316.9 |
| C-C | C[CH]C + Clc1co[c]n1 | 468.8 |
| C-Cl | CC(C)c1n[c]co1 + [Cl] | 418.7 |
| C-H | [CH2]C(C)c1nc(Cl)co1 + [H] | 429.9 |
| C-H | C[C](C)c1nc(Cl)co1 + [H] | 350.3 |
| C-H | CC(C)c1nc(Cl)[c]o1 + [H] | 513.4 |